Tautomeric equilibria (computed, gas phase, 298.15 K, ±2 kJ/mol)

tautomer A: tautomer B | ΔH (A to B) (kJ/mol) | ΔG (A to B) (kJ/mol)
CC(=O)NCC(=O)C=CCC#N: C=C(O)NC=C(O)CC=CC#N | 137.9 | 144.2
CC(=O)NCC(=O)C=CCC#N: C=C(O)NCC(O)=CC=CC#N | 122.8 | 129.4
CC(=O)NCC(=O)C=CCC#N: C=C(O)NC=C(O)C=CCC#N | 124.9 | 132.3
CC(=O)NCC(=O)C=CCC#N: CC(O)=NC=C(O)CC=CC#N | 67.6 | 75.8
CC(C)(O)CC(N)=O: CC(C)(O)C=C(N)O | 94.0 | 95.5
CC(C)(O)CC(N)=O: CC(C)(O)CC(=N)O | 55.7 | 57.1
CC(=O)COc1cccc(S(C)(=O)=O)c1: CC(O)=COc1cccc(S(C)(=O)=O)c1 | 29.6 | 30.1
CC(=O)COc1cccc(S(C)(=O)=O)c1: C=C(O)COc1cccc(S(C)(=O)=O)c1 | 46.2 | 46.9